Computed effects of one substituent (gas phase, 298.15 K, machine-learned potential, ±0.6 kcal/mol):

Bond dissociation enthalpy

| substituent | molecule | product | bond dissociation enthalpy (kcal/mol) |
| --- | --- | --- | --- |
| nitro | CS(=O)(=O)C1CCN([N+](=O)[O-])CC1 | CS(=O)(=O)[C]1CCN([N+](=O)[O-])CC1 + [H] | 95.8 |
| carboxy | CS(=O)(=O)C1CCN(C(=O)O)CC1 | CS(=O)(=O)[C]1CCN(C(=O)O)CC1 + [H] | 96.9 |
| phenyl | CS(=O)(=O)C1CCN(c2ccccc2)CC1 | CS(=O)(=O)[C]1CCN(c2ccccc2)CC1 + [H] | 97.1 |
| isopropyl | CC(C)N1CCC(S(C)(=O)=O)CC1 | CC(C)N1CC[C](S(C)(=O)=O)CC1 + [H] | 97.3 |
| cyclopropyl | CS(=O)(=O)C1CCN(C2CC2)CC1 | CS(=O)(=O)[C]1CCN(C2CC2)CC1 + [H] | 97.8 |

| substituent | molecule | product | bond dissociation enthalpy (kcal/mol) |
| --- | --- | --- | --- |
| dimethylamino | CN(C)c1cccc(S(=O)(=O)NCF)c1 | CN(C)c1c[c]cc(S(=O)(=O)NCF)c1 + [H] | 112.6 |
| amino | Nc1cccc(S(=O)(=O)NCF)c1 | Nc1c[c]cc(S(=O)(=O)NCF)c1 + [H] | 113.0 |
| phenyl | O=S(=O)(NCF)c1cccc(-c2ccccc2)c1 | O=S(=O)(NCF)c1c[c]cc(-c2ccccc2)c1 + [H] | 113.1 |
| methoxy | COc1cccc(S(=O)(=O)NCF)c1 | COc1c[c]cc(S(=O)(=O)NCF)c1 + [H] | 113.1 |
| hydroxymethyl | O=S(=O)(NCF)c1cccc(CO)c1 | O=S(=O)(NCF)c1c[c]cc(CO)c1 + [H] | 113.2 |

Proton affinity

| substituent | molecule | product | proton affinity (kcal/mol) |
| --- | --- | --- | --- |
| H | N#CCc1ccncn1 | N#CCc1ccnc[nH+]1 | 207.7 |
| formyl | N#CCc1ccnc(C=O)n1 | N#CCc1ccnc(C=O)[nH+]1 | 207.8 |
| methoxycarbonyl | COC(=O)c1nccc(CC#N)n1 | COC(=O)c1nccc(CC#N)[nH+]1 | 213.2 |
| methoxy | COc1nccc(CC#N)n1 | COc1nccc(CC#N)[nH+]1 | 214.9 |
| isopropyl | CC(C)c1nccc(CC#N)n1 | CC(C)c1nccc(CC#N)[nH+]1 | 215.7 |